# Bond lengths and angles of O=[N+]([O-])c1cc2ccc(-c3ccccc3)cc2o1, calculated (gas phase, atoms numbered as in the SMILES, hydrogens last)

bond,length (Å)
O1=N2,1.220
N2-O3,1.225
N2-C4,1.434
C4:C5,1.352
C5:C6,1.435
C6:C7,1.400
C7:C8,1.382
C8:C9,1.413
C9-C10,1.479
C10:C11,1.397
C11:C12,1.389
C12:C13,1.391
C13:C14,1.391
C14:C15,1.389
C9:C16,1.393
C16:C17,1.383
C17:O18,1.367
O18:C4,1.351
C17:C6,1.398
C15:C10,1.397
C5-H19,1.074
C7-H20,1.080
C8-H21,1.081
C11-H22,1.082
C12-H23,1.081
C13-H24,1.081
C14-H25,1.081
C15-H26,1.082
C16-H27,1.080

angle,value (degrees)
O1-N2-O3,126.2
O1-N2-C4,117.9
O3-N2-C4,115.9
N2-C4-C5,129.0
N2-C4-O18,116.4
C5-C4-O18,114.6
C4-C5-C6,104.4
C5-C6-C7,135.6
C5-C6-C17,105.7
C7-C6-C17,118.7
C6-C7-C8,118.2
C7-C8-C9,122.2
C8-C9-C10,120.0
C8-C9-C16,120.0